Conformers of C=CC/C=C\C=N\C=C, computed (gas phase, atoms numbered as in the SMILES, hydrogens last, machine-learned potential, ±0.1 kcal/mol)

conformer: shape | relative energy (kcal/mol)
- 1: C1-C2-C3-C4 -13°; C2-C3-C4-C5 103°; C4-C5-C6-N7 179°; C6-N7-C8-C9 179° | 0.00
- 2: C1-C2-C3-C4 -116°; C2-C3-C4-C5 -114°; C4-C5-C6-N7 -179°; C6-N7-C8-C9 -179° | 0.04
- 3: C1-C2-C3-C4 124°; C2-C3-C4-C5 -119°; C4-C5-C6-N7 -179°; C6-N7-C8-C9 -179° | 0.43